**Calculated reaction energies (isolated molecules, 298.15 K, ±0.03 eV)**

| reaction | type | heat of reaction (eV) | Gibbs energy of reaction (eV) |
| --- | --- | --- | --- |
| CNC1C(N)CC1(O)Br + hydrogen bromide, Br = CNC1C(Br)CC1(O)Br + ammonia, N | reverse of the exchange of bromine for amino | -0.123 | -0.154 |
| CNC1C(Br)CC1(N)O + hydrogen bromide, Br = CNC1C(Br)CC1(O)Br + ammonia, N | reverse of the exchange of bromine for amino | -0.011 | -0.033 |
| CNC1(Cl)C(CO)(OC)C1(Br)C(F)(F)B(O)O + hydrogen chloride, Cl = CNC1C(CO)(OC)C1(Br)C(F)(F)B(O)O + chlorine, ClCl | reverse of the chlorination of a saturated carbon | 1.044 | 0.991 |
| CNC1C(CO)(OC)C1(Cl)C(F)(F)B(O)O + hydrogen bromide, Br = CNC1C(CO)(OC)C1(Br)C(F)(F)B(O)O + hydrogen chloride, Cl | reverse of the exchange of bromine for chlorine | -0.020 | -0.011 |